A distorted molecule, calculated positions (Å) and forces (eV/Å, ±0.009). Atoms in the order of the SMILES, hydrogens last

**NC[C@H]1NC(=O)[C@H]1c1ccc(F)cc1**

Energy above the relaxed shape: 7.027 eV

N1: at (1.988, -2.486, -0.263); force (7.629, -12.332, -0.487)
C2: at (1.324, -1.434, -0.026); force (-4.308, 5.378, 7.510)
C3: at (1.396, -0.622, -1.132); force (-1.250, 4.837, -6.193)
N4: at (0.604, -1.135, -2.334); force (0.422, -0.130, 0.832)
C5: at (-0.340, -0.157, -2.358); force (-3.061, 0.522, -2.827)
O6: at (-1.392, -0.019, -3.094); force (4.147, -0.407, 3.128)
C7: at (0.340, 0.662, -1.204); force (4.668, -0.348, -4.874)
C8: at (-0.378, 1.032, -0.150); force (-10.489, -2.604, 8.537)
C9: at (-0.038, 1.597, 1.096); force (10.431, 1.653, -11.326)
C10: at (-0.571, 1.905, 2.159); force (-6.809, 1.377, 9.430)
C11: at (-1.954, 1.425, 2.278); force (2.984, 1.723, 0.581)
F12: at (-2.578, 1.710, 3.419); force (-0.525, -0.145, 0.005)
C13: at (-2.559, 0.809, 1.231); force (0.357, -1.154, -0.149)
C14: at (-1.867, 0.392, 0.102); force (9.418, 8.513, 7.648)
H15: at (1.987, -3.421, 0.361); force (-0.811, 3.271, -1.476)
H16: at (3.056, -2.446, -0.443); force (-2.566, 0.731, 0.195)
H17: at (0.215, -1.612, 0.202); force (1.406, 0.004, -0.193)
H18: at (1.716, -0.799, 0.920); force (-0.918, -0.730, -1.436)
H19: at (2.395, -0.316, -1.535); force (-0.576, -0.349, 0.908)
H20: at (0.673, -2.057, -2.791); force (-0.298, 0.993, 0.389)
H21: at (0.828, 1.686, -1.422); force (0.095, -1.775, -0.961)
H22: at (1.079, 2.244, 0.837); force (-2.521, -1.943, 1.189)
H23: at (-0.109, 2.481, 3.026); force (-0.701, -0.885, -1.462)
H24: at (-3.530, 0.439, 1.376); force (-1.342, -0.248, 0.123)
H25: at (-2.256, -0.037, -0.572); force (-5.386, -5.948, -9.095)